Bonds broken and formed (calculated, isolated molecules, 298.15 K, bond dissociation enthalpies in kJ/mol, machine-learned potential, ±2 kJ/mol)

OC1OC1OC(F)(F)F + F -> OC1OC1F + OC(F)(F)F; broken C-O in OC1OC1OC(F)(F)F 436.9, F-H in F 570.3; formed C-F in OC1OC1F 505.6, O-H in OC(F)(F)F 500.1; ΔH 1007.2 - 1005.7 = 1.5 kJ/mol

COC(=O)C1=NCCO1 + O -> COO + O=CC1=NCCO1; broken O-C in COC(=O)C1=NCCO1 420.1, O-H in O 496.4; formed O-O in COO 184.3, C-H in O=CC1=NCCO1 391.3; ΔH 916.5 - 575.6 = 340.9 kJ/mol